# Reaction thermochemistry (computed, gas phase, 298.15 K, ±3 kJ/mol)

reaction: ΔH (kJ/mol), ΔG (kJ/mol)
- CS(=O)(=O)C1NC2CCN(CCO)C21 + methane (C) ⇌ CCN1CCC2NC(S(C)(=O)=O)C21 + methanol (CO): 30, 16
- CS(=O)(=O)C1NCCS1 + chlorine (ClCl) ⇌ CS(=O)(=O)C1(Cl)NCCS1 + hydrogen chloride (Cl): -117, -114
- CS(=O)(=O)C1OCOC2CCCCC21 + chlorine (ClCl) ⇌ CS(=O)(=O)C1OCOC2CCCC(Cl)C21 + hydrogen chloride (Cl): -130, -126
- CS(=O)(=O)CC(O)(CO)Cc1nnco1 ⇌ CS(=O)(=O)CC(=CO)Cc1nnco1 + water (O): 35, -15
- CS(=O)(=O)CCC(=O)c1ccccc1 + water (O) ⇌ CS(=O)(=O)CCC(O)(O)c1ccccc1: -16, 38
- CS(=O)(=O)CCc1ccn[nH]1 + methane (C) ⇌ CCc1ccn[nH]1 + dimethyl sulfone (CS(C)(=O)=O): 25, 12